# Computed vibrations (gas phase, harmonic)

## C1N[C@H]2CC[C@H]2O1, C5H9NO

Frequencies (harmonic, cm-1): 108, 264, 388, 454, 636, 698, 730, 765, 842, 866, 900, 904, 953, 963, 1023, 1042, 1073, 1132, 1145, 1170, 1211, 1223, 1245, 1261, 1274, 1279, 1347, 1362, 1394, 1467, 1473, 1494, 1536, 3031, 3072, 3078, 3112, 3124, 3126, 3141, 3144, 3516
Zero-point energy: 371 kJ/mol
Entropy at 298.15 K (vibrations below 60 cm^-1 counted as 60): 317.3 J/(mol K)
Rotational constants (GHz): 4.534, 3.131, 2.393

## C1N[C@H]2CC[C@@H]2O1, C5H9NO

Frequencies (harmonic, cm-1): 171, 292, 354, 415, 522, 672, 684, 760, 820, 838, 884, 911, 941, 1008, 1034, 1088, 1108, 1120, 1156, 1198, 1208, 1214, 1234, 1236, 1271, 1338, 1369, 1402, 1432, 1472, 1492, 1509, 1526, 2971, 3035, 3079, 3088, 3092, 3141, 3155, 3165, 3500
Zero-point energy: 370 kJ/mol
Entropy at 298.15 K (vibrations below 60 cm^-1 counted as 60): 316.0 J/(mol K)
Rotational constants (GHz): 5.502, 2.638, 1.963